## Calculated conformers (isolated molecules, atoms numbered as in the SMILES, hydrogens last, ±0.4 kJ/mol)

### C#C[C@@H](CN)C[Si](C)(C)C

| conformer | shape | energy above the lowest (kJ/mol) |
| --- | --- | --- |
| 1 | C2-C3-C4-N5 -57°; C3-C4-N5-H15 -60°; C2-C3-C6-Si7 60°; C3-C6-Si7-C8 -84° | 0.00 |
| 2 | C2-C3-C4-N5 -61°; C3-C4-N5-H15 -179°; C2-C3-C6-Si7 59°; C3-C6-Si7-C8 156° | 1.26 |
| 3 | C2-C3-C4-N5 61°; C3-C4-N5-H15 61°; C2-C3-C6-Si7 61°; C3-C6-Si7-C8 156° | 1.50 |
| 4 | C2-C3-C4-N5 64°; C3-C4-N5-H15 62°; C2-C3-C6-Si7 178°; C3-C6-Si7-C8 -41° | 4.07 |
| 5 | C2-C3-C4-N5 -171°; C3-C4-N5-H15 -166°; C2-C3-C6-Si7 75°; C3-C6-Si7-C8 57° | 5.26 |

### CC(=O)N[C@@]1(NO)Cc2nonc2[C@@H]([N+](=O)[O-])C1

| conformer | shape | energy above the lowest (kJ/mol) |
| --- | --- | --- |
| 1 | C1-C2-N4-C5 -174°; C2-N4-C5-N6 49°; N4-C5-N6-O7 55°; C5-N6-O7-H24 129°; C13-C14-N15-O16 55°; hydrogen bond N6-H···O3 2.14 Å | 0.00 |
| 2 | C1-C2-N4-C5 -174°; C2-N4-C5-N6 49°; N4-C5-N6-O7 55°; C5-N6-O7-H24 130°; C13-C14-N15-O16 56°; hydrogen bond N6-H···O3 2.15 Å | 0.23 |
| 3 | C1-C2-N4-C5 171°; C2-N4-C5-N6 59°; N4-C5-N6-O7 -171°; C5-N6-O7-H24 -130°; C13-C14-N15-O16 3°; hydrogen bond N6-H···O3 2.09 Å | 3.15 |
| 4 | C1-C2-N4-C5 -178°; C2-N4-C5-N6 -60°; N4-C5-N6-O7 171°; C5-N6-O7-H24 132°; C13-C14-N15-O16 82°; hydrogen bond N4-H···O16 1.96 Å; hydrogen bond N6-H···O3 2.14 Å | 4.25 |
| 5 | C1-C2-N4-C5 -171°; C2-N4-C5-N6 -179°; N4-C5-N6-O7 -51°; C5-N6-O7-H24 -128°; C13-C14-N15-O16 50° | 8.23 |

### CC(=O)N[C@@]1(NO)Cc2nonc2[C@H]([N+](=O)[O-])C1

| conformer | shape | energy above the lowest (kJ/mol) |
| --- | --- | --- |
| 1 | C1-C2-N4-C5 170°; C2-N4-C5-N6 178°; N4-C5-N6-O7 51°; C5-N6-O7-H24 127°; C13-C14-N15-O16 -162° | 0.00 |
| 2 | C1-C2-N4-C5 -171°; C2-N4-C5-N6 48°; N4-C5-N6-O7 54°; C5-N6-O7-H24 133°; C13-C14-N15-O16 -166°; hydrogen bond N6-H···O3 2.18 Å | 1.33 |
| 3 | C1-C2-N4-C5 168°; C2-N4-C5-N6 -51°; N4-C5-N6-O7 -49°; C5-N6-O7-H24 -132°; C13-C14-N15-O16 129°; hydrogen bond N6-H···O3 2.23 Å | 4.85 |
| 4 | C1-C2-N4-C5 -176°; C2-N4-C5-N6 62°; N4-C5-N6-O7 -173°; C5-N6-O7-H24 -130°; C13-C14-N15-O16 128°; hydrogen bond N6-H···O3 2.27 Å | 8.12 |
| 5 | C1-C2-N4-C5 -180°; C2-N4-C5-N6 177°; N4-C5-N6-O7 70°; C5-N6-O7-H24 -140°; C13-C14-N15-O16 -29°; hydrogen bond N6-H···O16 2.09 Å | 11.44 |